Distorted molecules, calculated positions (Å) and forces (eV/Å, ±0.009). Atoms in the order of the SMILES, hydrogens last

## C=C(Br)CO/C=C/C

Energy above the relaxed shape: 0.737 eV

C1: at (0.743, -0.889, 3.115); force (0.079, -0.858, -0.508)
C2: at (0.405, 0.249, 2.527); force (0.470, -5.157, -3.243)
Br3: at (0.270, 1.666, 3.395); force (-0.631, 6.652, 4.061)
C4: at (0.105, 0.458, 1.077); force (0.095, -0.636, -0.279)
O5: at (0.225, -0.775, 0.407); force (-0.046, 0.031, -0.194)
C6: at (-0.025, -0.743, -0.931); force (0.028, -0.082, 0.063)
C7: at (-0.361, 0.310, -1.677); force (-0.016, 0.009, -0.053)
C8: at (-0.606, 0.183, -3.149); force (0.016, 0.020, 0.012)
H9: at (0.942, -0.940, 4.173); force (-0.002, 0.035, 0.030)
H10: at (0.817, -1.783, 2.514); force (0.027, -0.043, 0.086)
H11: at (-0.907, 0.860, 0.965); force (-0.017, -0.003, 0.018)
H12: at (0.803, 1.191, 0.661); force (0.013, 0.008, 0.006)
H13: at (0.085, -1.732, -1.355); force (-0.003, 0.021, -0.005)
H14: at (-0.467, 1.291, -1.235); force (0.001, 0.009, 0.006)
H15: at (0.080, 0.810, -3.719); force (-0.006, -0.005, 0.001)
H16: at (-1.618, 0.492, -3.408); force (-0.009, 0.000, -0.006)
H17: at (-0.473, -0.846, -3.480); force (0.000, 0.000, 0.004)

## COC(=O)C[C@@](O)(C#N)CO

Energy above the relaxed shape: 0.697 eV

C1: at (2.170, -2.370, 1.450); force (-0.797, -2.430, -3.565)
O2: at (1.477, -1.150, 1.326); force (0.349, 0.681, 2.994)
C3: at (0.961, -0.768, 0.203); force (0.344, 0.243, -0.172)
O4: at (1.019, -1.477, -0.759); force (-0.334, -0.505, -1.765)
C5: at (0.358, 0.621, 0.247); force (-2.622, -2.456, 2.448)
C6: at (-0.758, 0.694, -0.776); force (-0.152, 1.663, -0.461)
O7: at (-0.279, 0.556, -2.080); force (0.839, -1.304, -0.627)
C8: at (-1.850, -0.241, -0.501); force (-2.869, -2.749, 1.367)
N9: at (-2.743, -0.965, -0.186); force (2.673, 2.263, -1.033)
C10: at (-1.393, 2.130, -0.746); force (0.675, -0.141, -0.086)
O11: at (-1.984, 2.397, 0.509); force (0.321, 0.303, -0.029)
H12: at (1.515, -3.279, 1.106); force (0.957, 1.797, 0.724)
H13: at (3.024, -2.383, 0.746); force (-0.349, 0.112, 0.381)
H14: at (2.518, -2.553, 2.419); force (0.121, 0.374, 1.488)
H15: at (-0.043, 0.805, 1.312); force (0.609, -0.163, -1.698)
H16: at (1.054, 1.330, 0.013); force (1.933, 1.809, -0.591)
H17: at (0.219, -0.312, -2.152); force (-0.798, 1.302, 0.393)
H18: at (-2.123, 2.180, -1.552); force (0.022, 0.024, -0.106)
H19: at (-0.559, 2.872, -0.978); force (-1.146, -0.884, 0.625)
H20: at (-2.785, 1.871, 0.628); force (0.223, 0.057, -0.286)